Heats of reaction (computed, gas phase, 298.15 K, ±0.03 eV)

reaction: reaction enthalpy (eV) | Gibbs energy of reaction (eV)
O=Cc1cc(C2CO2)[nH]n1 + methane, C ⇌ formaldehyde, C=O + Cc1cc(C2CO2)[nH]n1: 0.493 | 0.413
O=Cc1cc(C2CO2)[nH]n1 + methanol, CO ⇌ COC(O)c1cc(C2CO2)[nH]n1: -0.376 | 0.170
O=Cc1cc(C2CO2)[nH]n1 + nitric acid, O[N+](=O)[O-] ⇌ O=Cc1n[nH]c(C2CO2)c1[N+](=O)[O-] + water, O: -0.966 | -0.915
O=Cc1cc(C2CO2)[nH]n1 + hydroxylamine, NO ⇌ ON=Cc1cc(C2CO2)[nH]n1 + water, O: -0.567 | -0.510
O=Cc1cc(C2CO2)[nH]n1 + water, O ⇌ OC(O)c1cc(C2CO2)[nH]n1: -0.158 | 0.323
O=Cc1cc(C2CO2)[nH]n1 + hydrogen cyanide, C#N ⇌ N#CC(O)c1cc(C2CO2)[nH]n1: -0.424 | 0.049
O=Cc1cc(C2CO2)[nH]n1 + chlorine, ClCl ⇌ O=Cc1cc(C2(Cl)CO2)[nH]n1 + hydrogen chloride, Cl: -1.242 | -1.208
O=Cc1cc(C2CO2)[nH]n1 + chlorine, ClCl ⇌ O=Cc1cc(C2OC2Cl)[nH]n1 + hydrogen chloride, Cl: -1.283 | -1.247
O=Cc1cc(CO)n[nH]1 + chlorine, ClCl ⇌ O=Cc1[nH]nc(CO)c1Cl + hydrogen chloride, Cl: -1.114 | -1.107
O=Cc1cc(CO)n[nH]1 + hydrogen peroxide, OO ⇌ O=C(O)c1cc(CO)n[nH]1 + water, O: -3.774 | -3.718
O=Cc1cc(CO)n[nH]1 + hydrogen cyanide, C#N ⇌ N#CC(O)c1cc(CO)n[nH]1: -0.337 | 0.123
O=Cc1cc(CO)n[nH]1 + methylamine, CN ⇌ CN=Cc1cc(CO)n[nH]1 + water, O: -0.304 | -0.250
O=Cc1cc(CO)n[nH]1 + hydrogen, [H][H] ⇌ OCc1cc(CO)[nH]n1: -0.646 | -0.290
O=Cc1cc(CO)n[nH]1 + hydroxylamine, NO ⇌ OCc1cc(C=NO)[nH]n1 + water, O: -0.625 | -0.553
O=Cc1cc(CO)n[nH]1 + methane, C ⇌ formaldehyde, C=O + Cc1cc(CO)n[nH]1: 0.479 | 0.388
O=Cc1cc(Cl)n[nH]1 + nitric acid, O[N+](=O)[O-] ⇌ O=Cc1[nH]nc(Cl)c1[N+](=O)[O-] + water, O: -0.945 | -0.884
O=Cc1cc(Cl)n[nH]1 + hydrogen, [H][H] ⇌ OCc1cc(Cl)n[nH]1: -0.659 | -0.300
O=Cc1cc(Cl)n[nH]1 + chlorine, ClCl ⇌ O=Cc1[nH]nc(Cl)c1Cl + hydrogen chloride, Cl: -1.070 | -1.052
O=Cc1cc(Cl)n[nH]1 + hydrogen peroxide, OO ⇌ O=C(O)c1cc(Cl)n[nH]1 + water, O: -3.773 | -3.715
O=Cc1cc(Cl)n[nH]1 + methane, C ⇌ formaldehyde, C=O + Cc1cc(Cl)n[nH]1: 0.464 | 0.374
O=Cc1cc(Cl)n[nH]1 + water, O ⇌ OC(O)c1cc(Cl)n[nH]1: -0.199 | 0.283
O=Cc1cc(Cl)n[nH]1 + hydroxylamine, NO ⇌ ON=Cc1cc(Cl)n[nH]1 + water, O: -0.630 | -0.556
O=Cc1cc(F)n[nH]1 + hydrogen, [H][H] ⇌ OCc1cc(F)n[nH]1: -0.658 | -0.301
O=Cc1cc(F)n[nH]1 + methane, C ⇌ formaldehyde, C=O + Cc1cc(F)n[nH]1: 0.463 | 0.372
O=Cc1cc(F)n[nH]1 + methanol, CO ⇌ COC(O)c1cc(F)n[nH]1: -0.420 | 0.118
O=Cc1cc(F)n[nH]1 + hydroxylamine, NO ⇌ ON=Cc1cc(F)n[nH]1 + water, O: -0.627 | -0.553
O=Cc1cc(F)n[nH]1 + hydrogen peroxide, OO ⇌ O=C(O)c1cc(F)n[nH]1 + water, O: -3.775 | -3.716
O=Cc1cc(F)n[nH]1 + chlorine, ClCl ⇌ O=Cc1[nH]nc(F)c1Cl + hydrogen chloride, Cl: -1.024 | -1.009
O=Cc1cc(F)n[nH]1 + water, O ⇌ OC(O)c1cc(F)n[nH]1: -0.200 | 0.280
O=Cc1cc(F)n[nH]1 + nitric acid, O[N+](=O)[O-] ⇌ O=Cc1[nH]nc(F)c1[N+](=O)[O-] + water, O: -0.931 | -0.875
O=Cc1cc(O)[nH]n1 + water, O ⇌ Oc1cc(C(O)O)n[nH]1: -0.154 | 0.322
O=Cc1cc(O)[nH]n1 + nitric acid, O[N+](=O)[O-] ⇌ O=Cc1n[nH]c(O)c1[N+](=O)[O-] + water, O: -1.193 | -1.107
O=Cc1cc(O)[nH]n1 + chlorine, ClCl ⇌ O=Cc1n[nH]c(O)c1Cl + hydrogen chloride, Cl: -1.069 | -1.047
O=Cc1cc(O)[nH]n1 + hydrogen peroxide, OO ⇌ O=C(O)c1cc(O)[nH]n1 + water, O: -3.731 | -3.667
O=Cc1cc(O)[nH]n1 + hydroxylamine, NO ⇌ ON=Cc1cc(O)[nH]n1 + water, O: -0.564 | -0.509
O=Cc1cc(O)[nH]n1 + methylamine, CN ⇌ CN=Cc1cc(O)[nH]n1 + water, O: -0.247 | -0.193
O=Cc1cc(O)[nH]n1 + methane, C ⇌ formaldehyde, C=O + Cc1cc(O)[nH]n1: 0.502 | 0.423
O=Cc1cc(O)[nH]n1 + methanol, CO ⇌ COC(O)c1cc(O)[nH]n1: -0.372 | 0.166
O=Cc1cc(O)n[nH]1 + hydrogen, [H][H] ⇌ OCc1cc(O)n[nH]1: -0.632 | -0.276
O=Cc1cc(O)n[nH]1 + methane, C ⇌ formaldehyde, C=O + Cc1cc(O)n[nH]1: 0.498 | 0.406
O=Cc1cc(O)n[nH]1 + methanol, CO ⇌ COC(O)c1cc(O)n[nH]1: -0.393 | 0.147
O=Cc1cc(O)n[nH]1 + hydrogen peroxide, OO ⇌ O=C(O)c1cc(O)n[nH]1 + water, O: -3.768 | -3.709
O=Cc1cc(O)n[nH]1 + water, O ⇌ Oc1cc(C(O)O)[nH]n1: -0.174 | 0.306
O=Cc1cc(O)n[nH]1 + hydroxylamine, NO ⇌ ON=Cc1cc(O)n[nH]1 + water, O: -0.611 | -0.537
O=Cc1cc(O)n[nH]1 + hydrogen cyanide, C#N ⇌ N#CC(O)c1cc(O)n[nH]1: -0.328 | 0.134
O=Cc1cc(O)n[nH]1 + chlorine, ClCl ⇌ O=Cc1[nH]nc(O)c1Cl + hydrogen chloride, Cl: -1.056 | -1.042